Conformers of C=C(C)CC=C=CCOC, calculated (isolated molecules, atoms numbered as in the SMILES, hydrogens last, ±0.4 kJ/mol)

{"conformer": "1", "shape": "C1-C2-C4-C5 113°; C2-C4-C5-C6 113°; C6-C7-C8-O9 121°; C7-C8-O9-C10 -71°", "relative_energy_kj_per_mol": 0.00}
{"conformer": "2", "shape": "C1-C2-C4-C5 10°; C2-C4-C5-C6 -119°; C6-C7-C8-O9 120°; C7-C8-O9-C10 -71°", "relative_energy_kj_per_mol": 0.64}
{"conformer": "3", "shape": "C1-C2-C4-C5 -11°; C2-C4-C5-C6 115°; C6-C7-C8-O9 -119°; C7-C8-O9-C10 70°", "relative_energy_kj_per_mol": 0.82}
{"conformer": "4", "shape": "C1-C2-C4-C5 112°; C2-C4-C5-C6 115°; C6-C7-C8-O9 122°; C7-C8-O9-C10 178°", "relative_energy_kj_per_mol": 1.71}
{"conformer": "5", "shape": "C1-C2-C4-C5 -9°; C2-C4-C5-C6 118°; C6-C7-C8-O9 124°; C7-C8-O9-C10 177°", "relative_energy_kj_per_mol": 3.74}